## Calculated enthalpies of isomers (isolated molecules, 298.15 K, from a machine-learned potential, ±1 kJ/mol)

### C12H15FO

| isomer | ΔH relative to the lowest isomer listed (kJ/mol) |
| --- | --- |
| COc1ccc([C@@H]2CC[C@@H]2CF)cc1 | 5.0 |
| COc1ccc([C@@H]2CC[C@H]2CF)cc1 | 0.0 |

### C10H18OS

| isomer | ΔH relative to the lowest isomer listed (kJ/mol) |
| --- | --- |
| CC[C@@]1(SC)C[C@@H]2[C@@H](OC)C[C@H]21 | 171.0 |
| CC[C@@]1(SC)C[C@H]2[C@@H](OC)C[C@H]21 | 1.7 |
| CC[C@@]1(SC)C[C@@H]2[C@H](OC)C[C@@H]21 | 0.0 |

### C4H9NO2S2

| isomer | ΔH relative to the lowest isomer listed (kJ/mol) |
| --- | --- |
| C[C@@H]1CS[C@@H]1S(N)(=O)=O | 3.2 |
| C[C@@H]1CS[C@H]1S(N)(=O)=O | 0.0 |

### C11H22N2OS2

| isomer | ΔH relative to the lowest isomer listed (kJ/mol) |
| --- | --- |
| CS[C@@]1(N(C)CN(C)C(C)=O)CC[C@H](C)S1 | 1.1 |
| CS[C@@]1(N(C)CN(C)C(C)=O)CC[C@@H](C)S1 | 0.0 |

### C8H15NO2S

| isomer | ΔH relative to the lowest isomer listed (kJ/mol) |
| --- | --- |
| CC(C)[C@@H]1CC[C@H]([N+](=O)[O-])CS1 | 3.0 |
| CC(C)[C@@H]1CC[C@@H]([N+](=O)[O-])CS1 | 0.0 |

### C13H20BrNOS

| isomer | ΔH relative to the lowest isomer listed (kJ/mol) |
| --- | --- |
| O=C[C@@H]1CCC[C@@H]1/C=N/[C@@H]1CCS[C@@H]1CCBr | 5.7 |
| O=C[C@@H]1CCC[C@@H]1/C=N/[C@@H]1CCS[C@H]1CCBr | 1.7 |
| O=C[C@@H]1CCC[C@@H]1/C=N/[C@H]1CCS[C@@H]1CCBr | 0.1 |
| O=C[C@@H]1CCC[C@@H]1/C=N/[C@H]1CCS[C@H]1CCBr | 0.0 |